Geometry, calculated (gas phase, Å, at the energy minimum)

**c1cc(O[C@@]23CCC[C@@H]2C[C@H]2CCCC[C@H]2O3)nnn1, C15H21N3O2**

Rotational constants (GHz): 0.515, 0.300, 0.218

41
c1cc(O[C@@]23CCC[C@@H]2C[C@H]2CCCC[C@H]2O3)nnn1 C15H21N3O2
C 3.36 -0.56 3.25
C 2.23 0.09 2.82
C 1.30 -0.72 2.18
O 0.18 -0.13 1.73
C -0.72 -0.82 0.82
C -1.42 -2.02 1.43
C -2.67 -2.16 0.55
C -3.06 -0.71 0.18
C -1.85 0.18 0.56
C -1.49 1.24 -0.48
C -0.86 0.59 -1.71
C -0.45 1.61 -2.78
C 0.79 2.41 -2.40
C 1.94 1.49 -2.03
C 1.54 0.56 -0.89
C 0.33 -0.27 -1.30
O -0.05 -1.24 -0.32
N 1.49 -2.02 2.02
N 2.61 -2.58 2.47
N 3.54 -1.88 3.07
H 4.16 -0.04 3.76
H 2.06 1.15 2.95
H -1.68 -1.78 2.46
H -0.78 -2.90 1.42
H -3.47 -2.69 1.07
H -2.42 -2.72 -0.34
H -3.94 -0.38 0.73
H -3.29 -0.63 -0.88
H -2.05 0.66 1.51
H -0.79 1.95 -0.03
H -2.38 1.80 -0.76
H -1.61 -0.08 -2.15
H -0.23 1.07 -3.71
H -1.29 2.27 -2.99
H 0.56 3.06 -1.54
H 1.07 3.07 -3.22
H 2.83 2.06 -1.76
H 2.22 0.89 -2.91
H 1.31 1.16 -0.01
H 2.35 -0.12 -0.62
H 0.62 -0.88 -2.15

**c1cc(O[C@@]23CCCCC[C@H]2CNCC3)co1, C14H21NO2**

Rotational constants (GHz): 0.693, 0.365, 0.299

38
c1cc(O[C@@]23CCCCC[C@H]2CNCC3)co1 C14H21NO2
C 0.73 -2.16 3.97
C 1.34 -1.37 3.06
C 0.37 -1.13 2.03
O 0.68 -0.35 0.97
C -0.19 -0.28 -0.19
C -1.57 0.27 0.23
C -2.24 1.28 -0.71
C -1.73 2.72 -0.55
C -0.35 3.00 -1.12
C 0.75 2.06 -0.63
C 0.57 0.63 -1.15
C 1.91 -0.00 -1.53
N 1.68 -1.30 -2.15
C 1.03 -2.23 -1.23
C -0.32 -1.67 -0.83
C -0.75 -1.81 2.40
O -0.54 -2.45 3.59
H 1.06 -2.59 4.89
H 2.34 -0.98 3.09
H -2.25 -0.57 0.36
H -1.46 0.74 1.21
H -2.16 0.96 -1.75
H -3.30 1.28 -0.47
H -2.44 3.40 -1.02
H -1.73 2.96 0.52
H -0.08 4.03 -0.88
H -0.39 2.94 -2.22
H 0.79 2.06 0.46
H 1.71 2.44 -0.97
H -0.01 0.66 -2.07
H 2.40 0.64 -2.26
H 2.55 -0.06 -0.64
H 2.56 -1.69 -2.46
H 1.63 -2.40 -0.32
H 0.90 -3.19 -1.73
H -0.82 -2.35 -0.14
H -0.95 -1.56 -1.71
H -1.73 -1.93 1.98

**c1cc(O[C@@H]2C[C@@H]3COCC[C@H]3O2)ccn1, C12H15NO3**

Rotational constants (GHz): 1.647, 0.242, 0.228

31
c1cc(O[C@@H]2C[C@@H]3COCC[C@H]3O2)ccn1 C12H15NO3
C -3.08 2.31 2.07
C -2.31 1.46 1.28
C -1.72 0.37 1.89
O -0.95 -0.56 1.25
C -0.95 -0.54 -0.17
C -0.21 -1.81 -0.63
C 0.84 -1.25 -1.58
C 2.18 -1.92 -1.79
O 2.96 -1.10 -2.64
C 3.19 0.20 -2.12
C 1.89 0.98 -1.86
C 1.07 0.11 -0.95
O -0.25 0.57 -0.68
C -1.91 0.18 3.25
C -2.69 1.09 3.94
N -3.28 2.15 3.38
H -3.55 3.17 1.62
H -2.16 1.69 0.23
H -1.98 -0.47 -0.51
H -0.88 -2.53 -1.09
H 0.25 -2.28 0.24
H 0.39 -1.08 -2.56
H 2.10 -2.88 -2.28
H 2.69 -2.07 -0.82
H 3.81 0.71 -2.85
H 3.75 0.13 -1.18
H 1.36 1.15 -2.80
H 2.12 1.95 -1.41
H 1.61 -0.01 0.00
H -1.46 -0.67 3.75
H -2.85 0.96 5.00

**c1cc(O[C@@H]2C[C@@H]3NCC[C@@H]3N2)ccn1, C11H15N3O**

Rotational constants (GHz): 1.316, 0.385, 0.359

30
c1cc(O[C@@H]2C[C@@H]3NCC[C@@H]3N2)ccn1 C11H15N3O
C -3.90 -0.47 0.18
C -2.72 -0.28 -0.51
C -1.74 0.54 0.06
O -0.61 0.71 -0.65
C 0.48 1.44 -0.01
C 1.58 1.54 -1.05
C 2.33 0.22 -0.92
N 1.82 -0.82 -1.82
C 1.92 -2.06 -1.05
C 1.49 -1.68 0.38
C 2.04 -0.25 0.54
N 1.11 0.76 1.06
C -2.01 1.12 1.29
C -3.25 0.86 1.89
N -4.19 0.08 1.36
H -4.67 -1.11 -0.25
H -2.54 -0.75 -1.47
H 0.08 2.41 0.30
H 1.19 1.70 -2.05
H 2.23 2.38 -0.79
H 3.40 0.33 -1.09
H 0.83 -0.63 -1.98
H 2.96 -2.39 -1.06
H 1.31 -2.84 -1.49
H 1.87 -2.37 1.14
H 0.40 -1.67 0.44
H 2.94 -0.25 1.15
H 0.48 0.42 1.78
H -1.32 1.77 1.80
H -3.48 1.30 2.84

**c1cc(O[C@@H]2C[C@H]3NCC[C@@H]3N2)ccn1, C11H15N3O**

Rotational constants (GHz): 1.776, 0.286, 0.276

30
c1cc(O[C@@H]2C[C@H]3NCC[C@@H]3N2)ccn1 C11H15N3O
C -1.75 3.23 2.77
C -0.99 2.09 2.59
C -1.29 1.24 1.53
O -0.53 0.12 1.42
C -0.77 -0.74 0.30
C 0.14 -1.96 0.51
C 1.35 -1.52 -0.29
N 2.33 -2.41 -0.87
C 2.85 -1.66 -2.06
C 1.87 -0.48 -2.31
C 0.68 -0.97 -1.52
N -0.35 -0.11 -0.95
C -2.35 1.59 0.69
C -3.05 2.76 0.97
N -2.78 3.58 1.98
H -1.53 3.90 3.59
H -0.17 1.85 3.25
H -1.83 -1.00 0.30
H -0.30 -2.85 0.06
H 0.30 -2.14 1.57
H 1.80 -0.67 0.24
H 3.09 -2.61 -0.23
H 3.87 -1.29 -1.90
H 2.88 -2.33 -2.92
H 2.25 0.45 -1.88
H 1.69 -0.32 -3.37
H 0.24 -1.82 -2.06
H -1.13 0.06 -1.58
H -2.64 0.99 -0.16
H -3.87 3.04 0.33

**c1cc(O[C@@H]2C[C@H]3NCC[C@H]3N2)ccn1, C11H15N3O**

Rotational constants (GHz): 1.786, 0.297, 0.286

30
c1cc(O[C@@H]2C[C@H]3NCC[C@H]3N2)ccn1 C11H15N3O
C 2.53 -3.19 0.56
C 1.67 -2.28 -0.06
C 2.08 -0.95 -0.15
O 1.37 0.05 -0.73
C 0.00 -0.24 -1.12
C -0.51 1.02 -1.79
C -1.26 1.78 -0.69
N -2.70 1.88 -0.93
C -3.27 1.98 0.42
C -2.45 1.02 1.31
C -1.10 0.91 0.58
N -0.88 -0.42 -0.01
C 3.32 -0.61 0.38
C 4.09 -1.59 0.97
N 3.72 -2.88 1.07
H 2.23 -4.22 0.63
H 0.73 -2.63 -0.45
H 0.02 -1.12 -1.76
H -1.20 0.76 -2.60
H 0.31 1.58 -2.22
H -0.86 2.78 -0.53
H -3.00 1.00 -1.33
H -3.15 3.00 0.77
H -4.33 1.75 0.40
H -2.92 0.04 1.36
H -2.34 1.40 2.33
H -0.26 1.23 1.20
H -0.58 -1.12 0.66
H 3.67 0.42 0.32
H 5.06 -1.35 1.39